## Geometry, calculated (isolated molecules, Å, at the energy minimum)

### CP(C)/C=C\[C@H](C=O)OC(F)(F)F, C7H10F3O2P

Rotational constants (GHz): 1.264, 0.352, 0.316

23
C7H10F3O2P
C 0.3788 -3.3178 0.0522
P 0.7630 -1.5336 0.2488
C 1.1922 -1.5146 2.0348
C -0.9425 -0.9037 0.3537
C -1.3191 0.3279 -0.0038
C -0.3722 1.3755 -0.4953
C 0.0765 2.2686 0.6567
O 0.8561 1.8904 1.4903
O -1.0840 2.1696 -1.4622
C -0.3144 2.7353 -2.4030
F -1.0735 3.5103 -3.1520
F 0.2772 1.8336 -3.1887
F 0.6658 3.4820 -1.8738
H -0.0306 -3.4995 -0.9401
H 1.3018 -3.8890 0.1459
H -0.3298 -3.6686 0.8038
H 0.4220 -1.9890 2.6438
H 1.3283 -0.4835 2.3537
H 2.1317 -2.0498 2.1712
H -1.7092 -1.5755 0.7315
H -2.3508 0.6472 0.0893
H 0.5107 0.9107 -0.9378
H -0.3778 3.2732 0.6811

### CP(C)/C=C/[C@H](C=O)c1ccc(C#N)cc1, C13H14NOP

Rotational constants (GHz): 0.597, 0.263, 0.211

30
C13H14NOP
C 1.4366 -3.5754 0.6175
P -0.0490 -2.9337 1.4920
C -1.3220 -3.4438 0.2667
C 0.0937 -1.1849 1.0249
C -0.0288 -0.2081 1.9268
C 0.0888 1.2654 1.6439
C -1.0335 2.0548 2.3005
O -1.9603 1.5624 2.8906
C 0.1389 1.6233 0.1787
C 1.3247 2.0428 -0.4194
C 1.3652 2.3591 -1.7708
C 0.2030 2.2631 -2.5356
C 0.2356 2.5958 -3.9307
N 0.2616 2.8666 -5.0565
C -0.9935 1.8472 -1.9466
C -1.0186 1.5286 -0.5980
H 1.4218 -4.6648 0.6402
H 2.3364 -3.2380 1.1295
H 1.4717 -3.2450 -0.4219
H -2.2905 -3.0409 0.5579
H -1.0790 -3.1009 -0.7403
H -1.3945 -4.5313 0.2602
H 0.2729 -0.9393 -0.0208
H -0.2227 -0.4637 2.9627
H 1.0094 1.6390 2.1108
H -0.9480 3.1503 2.1864
H 2.2258 2.1176 0.1746
H 2.2861 2.6808 -2.2343
H -1.8894 1.7783 -2.5460
H -1.9422 1.1947 -0.1430

### CP(C)/C=C\[C@H](C=O)c1ccc(C#N)cc1, C13H14NOP

Rotational constants (GHz): 0.650, 0.287, 0.215

30
C13H14NOP
C 0.1266 2.8266 -0.3135
P -0.5782 2.1072 1.2262
C -0.3281 3.5317 2.3556
C 0.8433 1.0911 1.7281
C 0.8615 -0.2463 1.7050
C -0.2951 -1.1013 1.2682
C -0.3432 -2.4257 2.0039
O 0.5089 -2.8202 2.7601
C -0.2458 -1.3835 -0.2218
C 0.7403 -2.2223 -0.7449
C 0.8163 -2.4573 -2.1090
C -0.1026 -1.8492 -2.9667
C -0.0280 -2.0863 -4.3793
N 0.0321 -2.2762 -5.5202
C -1.0946 -1.0129 -2.4533
C -1.1623 -0.7861 -1.0857
H -0.5270 3.6248 -0.6654
H 0.1754 2.0575 -1.0831
H 1.1261 3.2314 -0.1508
H -1.0045 4.3367 2.0704
H -0.5648 3.2357 3.3762
H 0.6975 3.9017 2.3191
H 1.7468 1.6094 2.0413
H 1.7586 -0.7811 1.9941
H -1.2359 -0.5828 1.4716
H -1.2298 -3.0439 1.7776
H 1.4547 -2.6924 -0.0812
H 1.5783 -3.1067 -2.5143
H -1.8031 -0.5492 -3.1240
H -1.9234 -0.1304 -0.6842

### CP(C)/C=C\[C@H](C=O)c1ccc([N+](=O)[O-])cc1, C12H14NO3P

Rotational constants (GHz): 0.617, 0.232, 0.182

31
C12H14NO3P
C -1.5741 -0.7217 -2.4124
P -0.9396 0.9991 -2.2730
C -0.9754 1.4685 -4.0466
C 0.8311 0.6217 -2.1104
C 1.5468 0.8216 -0.9980
C 0.9949 1.4020 0.2742
C 2.0197 2.2390 1.0148
O 3.1764 2.3462 0.6931
C 0.4954 0.3152 1.2069
C -0.8719 0.1399 1.4186
C -1.3357 -0.8736 2.2471
C -0.4091 -1.7019 2.8594
N -0.8913 -2.7726 3.7411
O -2.1001 -2.8959 3.8724
O -0.0544 -3.4738 4.2897
C 0.9568 -1.5532 2.6731
C 1.4027 -0.5372 1.8401
H -1.0128 -1.3033 -3.1446
H -2.6223 -0.6917 -2.7101
H -1.5073 -1.2120 -1.4420
H -2.0114 1.5604 -4.3704
H -0.4738 0.7282 -4.6714
H -0.4915 2.4345 -4.1796
H 1.3320 0.1754 -2.9663
H 2.5934 0.5412 -0.9693
H 0.1473 2.0543 0.0469
H 1.6327 2.7481 1.9151
H -1.5760 0.7951 0.9231
H -2.3886 -1.0261 2.4245
H 1.6410 -2.2202 3.1732
H 2.4654 -0.4072 1.6809

### CP(C)/C=C/CC=O, C6H11OP

Rotational constants (GHz): 4.365, 0.614, 0.574

19
C6H11OP
C -1.5285 2.3273 -0.5814
P 0.0286 1.7253 0.1892
C -0.5558 1.6169 1.9299
C -0.0965 -0.0300 -0.2566
C 0.9291 -0.6989 -0.7924
C 0.9039 -2.1575 -1.1457
C 1.7308 -2.9399 -0.1524
O 2.7202 -3.5671 -0.4353
H -1.4283 2.3133 -1.6653
H -2.3883 1.7204 -0.2936
H -1.7045 3.3569 -0.2707
H -0.7301 2.6230 2.3104
H -1.4798 1.0432 2.0153
H 0.2121 1.1495 2.5438
H -1.0398 -0.5495 -0.0883
H 1.8662 -0.1781 -0.9618
H 1.3091 -2.3368 -2.1403
H -0.1220 -2.5286 -1.0969
H 1.3734 -2.8894 0.8921

### CP(C)/C=C\CC=O, C6H11OP

Rotational constants (GHz): 3.677, 0.755, 0.709

19
C6H11OP
C 0.6934 -2.1438 -1.3807
P 0.4490 -0.3406 -1.1154
C 2.2000 0.2003 -1.2478
C 0.3073 -0.3510 0.6965
C -0.7089 0.1717 1.3916
C -1.9071 0.8474 0.8081
C -2.1637 2.2135 1.3871
O -1.4821 2.7397 2.2315
H 0.9970 -2.3162 -2.4130
H 1.4549 -2.5516 -0.7141
H -0.2458 -2.6673 -1.2098
H 2.2789 1.2499 -0.9699
H 2.8546 -0.3886 -0.6036
H 2.5310 0.0947 -2.2807
H 1.1168 -0.8186 1.2530
H -0.6826 0.1223 2.4742
H -1.8272 0.9476 -0.2767
H -2.8143 0.2591 0.9886
H -3.0513 2.7314 0.9811